Vibrations (calculated, isolated molecules, harmonic)

C=C(C)/C=C(/C)c1ccc([N+](=O)[O-])cc1, C12H13NO2:

Frequencies (harmonic, cm-1): 4, 40, 45, 55, 138, 141, 168, 216, 220, 242, 256, 274, 338, 374, 415, 443, 491, 508, 523, 582, 588, 622, 647, 713, 721, 759, 777, 852, 854, 870, 876, 902, 918, 985, 990, 997, 1035, 1038, 1059, 1061, 1068, 1100, 1117, 1134, 1195, 1240, 1310, 1336, 1348, 1385, 1393, 1413, 1420, 1428, 1453, 1483, 1490, 1495, 1504, 1532, 1582, 1642, 1649, 1657, 1699, 3025, 3046, 3085, 3114, 3126, 3131, 3136, 3147, 3190, 3192, 3234, 3235, 3238
Zero-point energy: 590 kJ/mol
Entropy at 298.15 K (vibrations below 60 cm^-1 counted as 60): 501.8 J/(mol K)
Rotational constants (GHz): 1.241, 0.308, 0.282

C=C(C)/C=C(\C)c1ccc([N+](=O)[O-])cc1, C12H13NO2:

Frequencies (harmonic, cm-1): 36, 51, 57, 74, 97, 149, 186, 195, 218, 246, 274, 293, 352, 401, 419, 425, 477, 513, 526, 537, 549, 640, 669, 704, 720, 770, 790, 848, 866, 869, 878, 910, 923, 964, 986, 998, 1027, 1032, 1036, 1059, 1072, 1098, 1127, 1136, 1204, 1259, 1314, 1320, 1341, 1382, 1386, 1413, 1415, 1443, 1449, 1488, 1496, 1499, 1505, 1534, 1580, 1645, 1647, 1677, 1686, 3031, 3033, 3093, 3097, 3131, 3137, 3140, 3152, 3200, 3202, 3234, 3234, 3243
Zero-point energy: 591 kJ/mol
Entropy at 298.15 K (vibrations below 60 cm^-1 counted as 60): 502.0 J/(mol K)
Rotational constants (GHz): 1.834, 0.240, 0.217

CCc1cnc([N+](=O)[O-])nc1Cc1cncc(B(O)O)c1, C12H13BN4O4:

Frequencies (harmonic, cm-1): 19, 23, 26, 33, 54, 71, 109, 120, 136, 168, 185, 191, 207, 232, 283, 319, 336, 340, 377, 404, 409, 436, 462, 476, 499, 516, 539, 578, 580, 596, 648, 680, 691, 717, 733, 756, 781, 796, 831, 844, 894, 923, 943, 969, 977, 980, 984, 987, 1002, 1025, 1045, 1078, 1091, 1133, 1144, 1184, 1206, 1241, 1250, 1255, 1268, 1294, 1308, 1329, 1357, 1362, 1391, 1396, 1414, 1417, 1420, 1462, 1468, 1485, 1486, 1499, 1504, 1515, 1602, 1614, 1618, 1630, 1642, 3043, 3052, 3057, 3101, 3113, 3125, 3130, 3135, 3148, 3170, 3175, 3860, 3898
Zero-point energy: 676 kJ/mol
Entropy at 298.15 K (vibrations below 60 cm^-1 counted as 60): 594.9 J/(mol K)
Rotational constants (GHz): 0.437, 0.199, 0.163